## Proton affinities (calculated, gas phase, 298.15 K, from a machine-learned potential, ±2 kJ/mol)

### FC(F)(F)c1cc(Cc2ccccc2)on1

ion formed: atom, proton affinity (kJ/mol)
FC(F)(F)c1cc(Cc2ccccc2)o[nH+]1: N, 841

### ON=Cc1ncn[nH]1

ON=Cc1[nH]nc[nH+]1: N, 889
ON=Cc1nc[nH+][nH]1: N, 854
O[NH+]=Cc1ncn[nH]1: N, 849

### CC(C)(C)C1CCN(C#N)C1

CC(C)(C)C1CCN(C#[NH+])C1: N, 886
CC(C)(C)C1CC[NH+](C#N)C1: N, 827

### CC(=O)NCOC(=O)C(N)F

CC(=O)NCOC(=O)C([NH3+])F: N, 891
CC(=[OH+])NCOC(=O)C(N)F: O, 871

### NCC(=O)CC(F)(F)F

[NH3+]CC(=O)CC(F)(F)F: N, 890

### CC(=O)C1CCC1S

CC(=[OH+])C1CCC1S: O, 835
CC(=O)C1CCC1[SH2+]: S, 830